Torsional energies, computed (isolated molecules, the rest relaxed at each angle, atoms numbered as in the SMILES, hydrogens last, machine-learned potential, ±0.004 eV):

**c1cc([C@@H]2CO2)n[nH]1**

C2-C3-C4-C5 angle (degrees)  energy (eV)
0                            0.048
30                           0.004
60                           0.012
90                           0.063
120                          0.090
150                          0.063
180                          0.048
210                          0.068
240                          0.113
270                          0.162
300                          0.159
330                          0.107

**C/N=C(/C)NC(C)=O**

C3-N5-C6-C7 angle (degrees)  energy (eV)
0                            0.120
30                           0.141
60                           0.238
90                           0.416
120                          0.234
150                          0.052
180                          0.000
210                          0.052
240                          0.234
270                          0.416
300                          0.238
330                          0.141